Calculated conformers of C=C[C@@H](Br)OC/C=C\[C@@H]1CO1 (gas phase, atoms numbered as in the SMILES, hydrogens last, from a machine-learned potential, ±0.4 kJ/mol)

conformer: shape, relative energy (kJ/mol)
- 1: C1-C2-C3-Br4 109°; C2-C3-O5-C6 173°; C3-O5-C6-C7 -62°; O5-C6-C7-C8 115°; C7-C8-C9-C10 -151°, 0.0
- 2: C1-C2-C3-Br4 -124°; C2-C3-O5-C6 167°; C3-O5-C6-C7 178°; O5-C6-C7-C8 149°; C7-C8-C9-C10 86°, 7.8
- 3: C1-C2-C3-Br4 108°; C2-C3-O5-C6 170°; C3-O5-C6-C7 -177°; O5-C6-C7-C8 152°; C7-C8-C9-C10 85°, 8.6
- 4: C1-C2-C3-Br4 -122°; C2-C3-O5-C6 170°; C3-O5-C6-C7 -178°; O5-C6-C7-C8 124°; C7-C8-C9-C10 -62°, 12.0